Geometry and vibrations, calculated (isolated molecules, Å, at the energy minimum)

CC(C)(C)[C@@H](NC(=O)c1ccccc1)C(N)=O, C13H18N2O2:

Harmonic vibrations (cm^-1): 31, 36, 63, 72, 96, 114, 162, 188, 211, 216, 248, 262, 273, 310, 312, 325, 342, 381, 399, 410, 412, 449, 487, 496, 523, 554, 625, 639, 661, 675, 702, 721, 781, 790, 814, 861, 864, 919, 948, 949, 958, 966, 996, 1006, 1013, 1017, 1043, 1051, 1057, 1100, 1110, 1138, 1172, 1176, 1201, 1225, 1263, 1283, 1298, 1319, 1329, 1352, 1369, 1399, 1401, 1416, 1430, 1480, 1487, 1495, 1498, 1512, 1515, 1524, 1532, 1553, 1627, 1637, 1652, 1706, 1764, 3022, 3028, 3031, 3068, 3088, 3099, 3106, 3110, 3139, 3147, 3176, 3187, 3198, 3208, 3214, 3516, 3647, 3686
Zero-point energy: 185.9 kcal/mol
Entropy at 298.15 K (vibrations below 60 cm^-1 counted as 60): 546.0 J/(mol K)
Rotational constants (GHz): 0.882, 0.264, 0.233

35
CC(C)(C)[C@@H](NC(=O)c1ccccc1)C(N)=O
C -1.064 -1.186 -2.330
C -1.279 0.299 -2.034
C -0.150 1.109 -2.673
C -2.622 0.728 -2.626
C -1.341 0.474 -0.507
N -0.078 0.128 0.126
C -0.019 -0.441 1.353
O -1.025 -0.670 2.019
C 1.346 -0.777 1.858
C 1.510 -0.907 3.236
C 2.757 -1.214 3.763
C 3.845 -1.406 2.916
C 3.682 -1.295 1.540
C 2.435 -0.981 1.011
C -1.764 1.869 -0.012
N -2.312 1.834 1.227
O -1.613 2.894 -0.651
H -0.134 -1.553 -1.896
H -1.884 -1.787 -1.934
H -1.019 -1.344 -3.408
H 0.833 0.760 -2.348
H -0.246 2.167 -2.443
H -0.183 0.979 -3.755
H -3.445 0.202 -2.138
H -2.650 0.479 -3.687
H -2.778 1.798 -2.517
H -2.070 -0.239 -0.116
H 0.770 0.479 -0.284
H 0.650 -0.765 3.874
H 2.882 -1.304 4.833
H 4.814 -1.648 3.327
H 4.519 -1.462 0.878
H 2.314 -0.931 -0.064
H -2.468 2.715 1.683
H -2.212 0.995 1.781

CC(C)(C)[C@@H](NC(=O)c1ccccc1)S(C)(=O)=O, C13H19NO3S:

Harmonic vibrations (cm^-1): 24, 28, 42, 50, 59, 95, 143, 164, 182, 202, 220, 234, 253, 254, 264, 286, 300, 310, 340, 373, 383, 394, 409, 412, 460, 471, 511, 526, 551, 592, 624, 667, 703, 722, 743, 763, 811, 812, 866, 889, 949, 951, 954, 964, 968, 971, 981, 998, 1014, 1017, 1046, 1051, 1062, 1100, 1112, 1168, 1176, 1185, 1205, 1217, 1247, 1269, 1283, 1312, 1330, 1350, 1354, 1357, 1364, 1405, 1412, 1439, 1458, 1460, 1481, 1486, 1488, 1497, 1512, 1515, 1524, 1528, 1553, 1629, 1652, 1729, 3033, 3034, 3037, 3064, 3084, 3102, 3105, 3113, 3122, 3126, 3158, 3169, 3170, 3180, 3187, 3198, 3208, 3214, 3638
Zero-point energy: 192.7 kcal/mol
Entropy at 298.15 K (vibrations below 60 cm^-1 counted as 60): 582.9 J/(mol K)
Rotational constants (GHz): 0.693, 0.231, 0.208

37
CC(C)(C)[C@@H](NC(=O)c1ccccc1)S(C)(=O)=O
C -0.494 -1.240 3.514
C -0.099 -0.226 2.440
C -1.202 0.832 2.352
C 1.222 0.445 2.811
C -0.033 -0.916 1.057
N 0.055 -0.004 -0.049
C -0.901 0.053 -1.020
O -1.945 -0.573 -0.945
C -0.584 0.940 -2.180
C -1.656 1.453 -2.910
C -1.423 2.279 -4.000
C -0.118 2.582 -4.379
C 0.954 2.055 -3.667
C 0.723 1.238 -2.567
S 1.361 -2.058 0.823
C 0.838 -2.995 -0.582
O 1.477 -2.954 1.936
O 2.497 -1.266 0.430
H -0.628 -0.718 4.462
H 0.258 -2.011 3.645
H -1.442 -1.718 3.262
H -1.356 1.268 3.339
H -0.941 1.633 1.663
H -2.143 0.391 2.020
H 1.094 0.992 3.746
H 1.539 1.161 2.051
H 2.022 -0.281 2.948
H -0.938 -1.507 0.911
H 0.911 0.511 -0.160
H -2.659 1.192 -2.606
H -2.256 2.684 -4.557
H 0.063 3.221 -5.232
H 1.967 2.273 -3.970
H 1.569 0.812 -2.042
H 1.676 -3.646 -0.820
H 0.629 -2.326 -1.412
H -0.037 -3.578 -0.313